## Conformers (computed, isolated molecules, atoms numbered as in the SMILES, hydrogens last, machine-learned potential, ±0.4 kJ/mol)

### C=C(/C=C\CC(=O)O)CC(=O)O

conformer: shape | relative energy (kJ/mol)
1: C1-C2-C3-C4 56°; C3-C4-C5-C6 125°; C4-C5-C6-O7 108°; C5-C6-O8-H19 -1°; C1-C2-C9-C10 -113°; hydrogen bond O8-H···O11 1.87 Å | 0.0
2: C1-C2-C3-C4 53°; C3-C4-C5-C6 -106°; C4-C5-C6-O7 101°; C5-C6-O8-H19 177°; C1-C2-C9-C10 -109° | 2.1
3: C1-C2-C3-C4 64°; C3-C4-C5-C6 130°; C4-C5-C6-O7 3°; C5-C6-O8-H19 180°; C1-C2-C9-C10 -109° | 2.3
4: C1-C2-C3-C4 70°; C3-C4-C5-C6 128°; C4-C5-C6-O7 69°; C5-C6-O8-H19 178°; C1-C2-C9-C10 -117° | 6.6
5: C1-C2-C3-C4 172°; C3-C4-C5-C6 109°; C4-C5-C6-O7 -14°; C5-C6-O8-H19 176°; C1-C2-C9-C10 122° | 6.6

### C=C(/C=C/CC(=O)O)OC(F)(F)F

1: C1-C2-C3-C4 177°; C3-C4-C5-C6 128°; C4-C5-C6-O7 9°; C5-C6-O8-H20 -178°; C1-C2-O9-C10 -2° | 0.0
2: C1-C2-C3-C4 -179°; C3-C4-C5-C6 -117°; C4-C5-C6-O7 121°; C5-C6-O8-H20 179°; C1-C2-O9-C10 5° | 0.8
3: C1-C2-C3-C4 179°; C3-C4-C5-C6 128°; C4-C5-C6-O7 7°; C5-C6-O8-H20 -179°; C1-C2-O9-C10 76° | 2.2
4: C1-C2-C3-C4 179°; C3-C4-C5-C6 128°; C4-C5-C6-O7 10°; C5-C6-O8-H20 -179°; C1-C2-O9-C10 -70° | 2.6

### C=C(/C=C\CC(C)=O)CO

1: C1-C2-C3-C4 -84°; C3-C4-C5-C6 -107°; C4-C5-C6-C7 -158°; C1-C2-C9-O10 111°; C2-C9-O10-H22 62°; hydrogen bond O10-H···O8 2.09 Å | 0.0
2: C1-C2-C3-C4 -179°; C3-C4-C5-C6 -96°; C4-C5-C6-C7 169°; C1-C2-C9-O10 -121°; C2-C9-O10-H22 44° | 1.6
3: C1-C2-C3-C4 -66°; C3-C4-C5-C6 -94°; C4-C5-C6-C7 -91°; C1-C2-C9-O10 130°; C2-C9-O10-H22 -45°; hydrogen bond O10-H···O8 2.02 Å | 2.0
4: C1-C2-C3-C4 -177°; C3-C4-C5-C6 91°; C4-C5-C6-C7 74°; C1-C2-C9-O10 -112°; C2-C9-O10-H22 53° | 3.5

### C=C(/C=C/CC(C)=O)SC

1: C1-C2-C3-C4 167°; C3-C4-C5-C6 -119°; C4-C5-C6-C7 179°; C1-C2-S9-C10 119° | 0.0
2: C1-C2-C3-C4 169°; C3-C4-C5-C6 117°; C4-C5-C6-C7 -73°; C1-C2-S9-C10 115° | 4.1
3: C1-C2-C3-C4 -167°; C3-C4-C5-C6 111°; C4-C5-C6-C7 72°; C1-C2-S9-C10 -115° | 5.1
4: C1-C2-C3-C4 167°; C3-C4-C5-C6 131°; C4-C5-C6-C7 -164°; C1-C2-S9-C10 117° | 5.6
5: C1-C2-C3-C4 169°; C3-C4-C5-C6 20°; C4-C5-C6-C7 82°; C1-C2-S9-C10 114° | 6.9

### C=C(/C=C\CC(C)=O)c1ccc(Cl)cc1

1: C1-C2-C3-C4 149°; C3-C4-C5-C6 110°; C4-C5-C6-C7 -171°; C1-C2-C9-C10 134° | 0.0
2: C1-C2-C3-C4 150°; C3-C4-C5-C6 111°; C4-C5-C6-C7 -173°; C1-C2-C9-C10 -45° | 0.1
3: C1-C2-C3-C4 152°; C3-C4-C5-C6 -149°; C4-C5-C6-C7 166°; C1-C2-C9-C10 -48° | 5.9
4: C1-C2-C3-C4 148°; C3-C4-C5-C6 -100°; C4-C5-C6-C7 82°; C1-C2-C9-C10 131° | 6.9

### C=C(/C=C/CC)C(N)=O

1: C1-C2-C3-C4 180°; C3-C4-C5-C6 -119°; C1-C2-C7-N8 -43°; C2-C7-N8-H19 -17° | 0.0
2: C1-C2-C3-C4 180°; C3-C4-C5-C6 0°; C1-C2-C7-N8 -43°; C2-C7-N8-H19 -175° | 0.7
3: C1-C2-C3-C4 -161°; C3-C4-C5-C6 120°; C1-C2-C7-N8 -147°; C2-C7-N8-H19 11° | 2.4
4: C1-C2-C3-C4 45°; C3-C4-C5-C6 117°; C1-C2-C7-N8 -168°; C2-C7-N8-H19 171° | 3.1
5: C1-C2-C3-C4 -34°; C3-C4-C5-C6 118°; C1-C2-C7-N8 32°; C2-C7-N8-H19 21° | 4.1